Geometry, computed (isolated molecules, Å, at the energy minimum):

**CC(C)C[C@H](O)c1cc(N[C@H](c2nnno2)C(F)F)c[nH]1, C12H17F2N5O2**

38
CC(C)C[C@H](O)c1cc(N[C@H](c2nnno2)C(F)F)c[nH]1 C12H17F2N5O2
H -1.3926 2.2243 1.8517
C -3.0507 2.5650 0.6337
C 1.3689 -4.3243 -0.0291
C 1.7623 -1.8264 0.0536
C -1.7056 2.9913 1.1443
H 3.8067 -4.3377 1.2459
C 0.8847 -1.5201 -1.1488
H 1.8504 -5.2994 0.0415
N -0.7020 3.1268 0.1063
N -3.7741 1.5865 1.0775
H -0.8216 4.5592 2.3493
H 0.6505 0.6944 0.9116
C 0.2479 0.7979 -0.0815
O -3.5833 3.1800 -0.4098
H 0.6646 -4.2394 0.8016
H 2.5420 -1.0608 0.1207
C -1.7797 4.3044 1.9019
F -2.1350 5.3032 1.0535
C 0.3138 -0.1380 -1.0892
H 4.0429 -2.5905 1.3243
N -4.8047 2.4728 -0.6288
F -2.7237 4.2358 2.8660
C 2.4071 -3.2105 0.0336
C -0.7779 1.6457 -1.9075
H 3.0343 -3.2785 -0.8581
H 1.1503 -1.7308 0.9559
C 3.2912 -3.3779 1.2633
H 2.3060 -1.0993 -2.4115
N -0.3037 0.3910 -2.1872
C -0.4411 1.9264 -0.6045
H 0.0657 -2.2401 -1.1905
H -1.2893 2.2399 -2.6441
N -4.8708 1.5825 0.2399
H -0.3294 -0.0650 -3.0807
H 0.8035 -4.3029 -0.9594
O 1.5675 -1.7152 -2.3895
H -0.9652 3.8685 -0.5299
H 2.6900 -3.3388 2.1739

Rotational constants (GHz): 0.550, 0.129, 0.124

**CC(C)C[C@H](O)c1cc(N[C@@H](c2nnno2)C(F)F)c[nH]1, C12H17F2N5O2**

38
CC(C)C[C@H](O)c1cc(N[C@@H](c2nnno2)C(F)F)c[nH]1 C12H17F2N5O2
C -0.6331 3.7122 3.1118
N -2.2429 -4.5526 -2.4367
C 0.4201 2.6455 3.3860
F -0.8411 -1.8201 -5.4698
C -0.5619 0.9813 1.6982
H -1.3544 1.6833 1.4252
F 0.7086 -3.3590 -5.4502
O -0.9776 0.1693 2.7982
N -1.2506 -5.3008 -2.3439
H 1.0942 -1.4060 -5.2787
H 1.2886 -2.4346 -3.0797
C 1.7320 3.2947 3.8090
H 1.5963 3.9086 4.6991
O -0.1100 -4.5268 -2.7213
H -1.0510 -0.6980 -3.2860
C -0.6202 -3.3407 -3.0064
N -1.9049 -3.2834 -2.8557
C -0.0435 -0.7701 -1.5471
C -0.2749 0.1403 0.4982
C 0.5925 -1.5892 -0.6418
H 0.0661 2.0099 4.1999
H 2.1143 3.9386 3.0142
C 0.6605 1.7556 2.1681
H 1.0139 2.3656 1.3320
H -1.7563 -0.3212 2.5240
C 0.2817 -2.2165 -3.4388
H -1.1575 1.1461 -1.2356
H 1.1119 -2.5233 -0.7613
N -0.1260 -0.9297 -2.9475
H 0.7530 -1.4074 1.4677
H 1.4521 1.0356 2.3941
N 0.4550 -1.0061 0.5979
H -1.6084 3.2800 2.8920
C -0.5981 0.3215 -0.8266
H -0.7517 4.3657 3.9760
H -0.3366 4.3330 2.2632
C 0.3669 -2.1468 -4.9550
H 2.4930 2.5453 4.0273

Rotational constants (GHz): 0.711, 0.115, 0.107

**COC(=O)[C@H]1[C@H](NCOc2ccncn2)C[C@@H](P(C)C)N1C(=O)O, C14H21N4O5P**

45
COC(=O)[C@H]1[C@H](NCOc2ccncn2)C[C@@H](P(C)C)N1C(=O)O C14H21N4O5P
O -2.6641 -1.0061 3.5150
H 2.7390 -2.9816 2.0826
C 2.3894 2.0010 -4.8922
H -3.1271 3.8768 0.6724
C -1.4786 -1.5979 3.2258
O -2.4333 2.0101 0.9949
H 2.7130 -0.4180 4.0614
C 1.7558 -0.7839 3.6900
H -0.0868 0.5683 -0.0858
H 0.7761 -1.6034 -0.6530
H -0.7921 -2.3707 -0.3144
C 2.9821 -2.0797 1.5185
H -2.6691 -0.4880 1.0314
H 0.9754 -0.1146 4.0498
C -1.0785 -0.1569 -2.5011
C 0.6562 0.9746 -3.6732
H -1.8020 -0.0617 -3.3063
N -0.9516 -1.0999 2.0871
H 2.9875 -2.3140 0.4540
H 1.2810 -0.6372 -6.3930
H 1.6672 2.7680 -3.0070
H -2.9500 -1.4089 4.3415
H -2.2936 0.7166 -1.1576
C 1.5902 2.0132 -3.7735
H 0.3347 -2.7142 1.8131
C 0.2332 -1.6852 1.4678
H -1.4714 3.8174 1.3423
O -0.1355 0.9506 -2.5986
N -1.7281 -0.1191 -1.2432
C -2.4699 3.3905 1.3836
H 3.9852 -1.7531 1.7897
P 1.7903 -0.7222 1.8615
O -0.9862 -2.4651 3.9133
H -2.8578 3.4832 2.3939
C -0.1089 -1.5725 -0.0176
H 1.5715 -1.7878 4.0699
O -1.0403 1.6306 2.7226
N 2.2987 1.0580 -5.8485
C 1.3777 0.1332 -5.6395
C -0.8365 -0.2298 -0.0987
H -0.5243 -1.0834 -2.6248
N 0.5398 0.0341 -4.5972
C -1.6546 1.2357 1.7712
H 3.1374 2.7674 -5.0455
C -1.6410 -0.1743 1.2175

Rotational constants (GHz): 0.340, 0.123, 0.107